**Reaction enthalpies from bond strengths, computed (isolated molecules, 298.15 K, bond dissociation enthalpies in kJ/mol, ±2 kJ/mol)**

C=C(O)CCC(C)=O + hydrogen peroxide (OO) -> CC(=O)CCO + C=C(O)O
Broken: C-C in C=C(O)CCC(C)=O 434.7, O-O in hydrogen peroxide (OO) 209.5
Formed: C-O in CC(=O)CCO 403.1, C-O in C=C(O)O 472.1
ΔH = 644.2 - 875.2 = -231.0 kJ/mol